Calculated electron affinities of radicals (gas phase, 298.15 K, machine-learned potential, ±2 kJ/mol)

| radical | anion | electron affinity (kJ/mol) |
| --- | --- | --- |
| [CH2]C(=O)OCOC(C)=N | [CH2-]C(=O)OCOC(C)=N | 206 |